**Bonds broken and formed (calculated, isolated molecules, 298.15 K, bond dissociation enthalpies in kJ/mol, machine-learned potential, ±2 kJ/mol)**

Clc1ccc(Cl)nn1 + hydrogen chloride, Cl -> chlorine, ClCl + Clc1cccnn1; broken Cl-C in Clc1ccc(Cl)nn1 388.6, Cl-H in hydrogen chloride, Cl 431.1; formed Cl-Cl in chlorine, ClCl 242.0, C-H in Clc1cccnn1 459.0; ΔH 819.7 - 701.0 = 118.7 kJ/mol

FC(F)(F)c1ccc(C2CC2)nn1 + ammonia, N -> aminocyclopropane, NC1CC1 + FC(F)(F)c1cccnn1; broken C-C in FC(F)(F)c1ccc(C2CC2)nn1 477.2, N-H in ammonia, N 448.6; formed C-N in aminocyclopropane, NC1CC1 400.2, C-H in FC(F)(F)c1cccnn1 460.0; ΔH 925.8 - 860.2 = 65.6 kJ/mol

Fc1ccc(Cl)nn1 + ammonia, N -> Nc1ccc(Cl)nn1 + hydrogen fluoride, F; broken C-F in Fc1ccc(Cl)nn1 524.2, N-H in ammonia, N 448.6; formed C-N in Nc1ccc(Cl)nn1 447.1, F-H in hydrogen fluoride, F 570.3; ΔH 972.8 - 1017.4 = -44.6 kJ/mol